Computed heats of reaction (isolated molecules, 298.15 K, machine-learned potential, ±0.03 eV)

reaction	type	reaction enthalpy (eV)	Gibbs energy of reaction (eV)
NC(=O)c1cc2ccc(Cl)cc2o1 + nitric acid, O[N+](=O)[O-] -> NC(=O)c1cc2ccc(Cl)c([N+](=O)[O-])c2o1 + water, O	nitration of the aromatic ring with nitric acid	-0.843	-0.792
NC(=O)c1cc2ccc(Cl)cc2o1 + chlorine, ClCl -> NC(=O)c1cc2cc(Cl)c(Cl)cc2o1 + hydrogen chloride, Cl	chlorination of the aromatic ring	-1.136	-1.110
NC(=O)c1cc2ccc(Cl)cc2o1 + water, O -> ammonia, N + O=C(O)c1cc2ccc(Cl)cc2o1	hydrolysis of the C(=O)-N bond	0.175	0.194
NC(=O)c1cc2ccc(Cl)cc2o1 + chlorine, ClCl -> NC(=O)c1cc2ccc(Cl)c(Cl)c2o1 + hydrogen chloride, Cl	chlorination of the aromatic ring	-1.120	-1.092
NC(=O)c1cc2ccc(Cl)cc2o1 + nitric acid, O[N+](=O)[O-] -> NC(=O)c1oc2cc(Cl)ccc2c1[N+](=O)[O-] + water, O	nitration of the aromatic ring with nitric acid	-0.932	-0.840
NC(=O)c1cc2ccc(Cl)cc2o1 + methane, C -> Cc1cc2ccc(Cl)cc2o1 + formamide, NC=O	exchange of groups with methane	0.284	0.185